# Reaction energies (calculated, gas phase, 298.15 K, from a machine-learned potential, ±0.8 kcal/mol)

reaction: type | reaction enthalpy (kcal/mol) | ΔG (kcal/mol)
CC(=O)c1cc([N+](=O)[O-])cc(C(F)(F)F)c1 + water (O) ⇌ CC(=O)c1cccc(C(F)(F)F)c1 + nitric acid (O[N+](=O)[O-]): reverse of the nitration of the aromatic ring with nitric acid | 27.6 | 26.2
CC(=O)c1ccc(Cl)c(C(F)(F)F)c1 + hydrogen chloride (Cl) ⇌ CC(=O)c1cccc(C(F)(F)F)c1 + chlorine (ClCl): reverse of the chlorination of the aromatic ring | 26.0 | 25.3
CC(O)(C#N)c1cccc(C(F)(F)F)c1 ⇌ CC(=O)c1cccc(C(F)(F)F)c1 + hydrogen cyanide (C#N): reverse of the addition of hydrogen cyanide to the carbonyl group | 7.7 | -3.8
CC(=O)c1cccc(C(F)(F)F)c1[N+](=O)[O-] + water (O) ⇌ CC(=O)c1cccc(C(F)(F)F)c1 + nitric acid (O[N+](=O)[O-]): reverse of the nitration of the aromatic ring with nitric acid | 17.6 | 15.9
O=C(CCl)c1cccc(C(F)(F)F)c1 + hydrogen chloride (Cl) ⇌ CC(=O)c1cccc(C(F)(F)F)c1 + chlorine (ClCl): reverse of the chlorination of a saturated carbon | 23.7 | 22.9
CC(=O)c1cccc(C)c1 + fluoroform (FC(F)F) ⇌ CC(=O)c1cccc(C(F)(F)F)c1 + methane (C): reverse of the exchange of groups with methane | -4.7 | -2.2
CC(O)(O)c1cccc(C(F)(F)F)c1 ⇌ CC(=O)c1cccc(C(F)(F)F)c1 + water (O): reverse of the hydration of the carbonyl group | 3.6 | -8.2
CN=C(C)c1cccc(C(F)(F)F)c1 + water (O) ⇌ CC(=O)c1cccc(C(F)(F)F)c1 + methylamine (CN): reverse of the imine formation with methylamine | 0.5 | -0.8
CC(=NO)c1cccc(C)c1 + water (O) ⇌ CC(=O)c1cccc(C)c1 + hydroxylamine (NO): reverse of the oxime formation | 9.8 | 8.6
COC(C)(O)c1cccc(C)c1 ⇌ CC(=O)c1cccc(C)c1 + methanol (CO): reverse of the addition of methanol to the carbonyl group | 6.9 | -6.3
Cc1cccc(C(=O)CCl)c1 + hydrogen chloride (Cl) ⇌ CC(=O)c1cccc(C)c1 + chlorine (ClCl): reverse of the chlorination of a saturated carbon | 24.1 | 23.4
ethane (CC) + Cc1cccc(C=O)c1 ⇌ CC(=O)c1cccc(C)c1 + methane (C): reverse of the exchange of groups with methane | -8.7 | -7.9
Cc1cccc(C(C)O)c1 ⇌ CC(=O)c1cccc(C)c1 + hydrogen ([H][H]): reverse of the hydrogenation of the C=O bond | 12.0 | 3.3
Cc1cccc(C(C)(O)O)c1 ⇌ CC(=O)c1cccc(C)c1 + water (O): reverse of the hydration of the carbonyl group | 2.8 | -9.0
CC(=O)c1cccc(C)c1Cl + hydrogen chloride (Cl) ⇌ CC(=O)c1cccc(C)c1 + chlorine (ClCl): reverse of the chlorination of the aromatic ring | 25.6 | 24.3
CC(=O)c1cccc(CCl)c1 + hydrogen chloride (Cl) ⇌ CC(=O)c1cccc(C)c1 + chlorine (ClCl): reverse of the chlorination of a saturated carbon | 26.8 | 25.8
O=C(CCl)c1cccc(C2CC2)c1 + hydrogen chloride (Cl) ⇌ CC(=O)c1cccc(C2CC2)c1 + chlorine (ClCl): reverse of the chlorination of a saturated carbon | 24.1 | 23.3
CN=C(C)c1cccc(C2CC2)c1 + water (O) ⇌ CC(=O)c1cccc(C2CC2)c1 + methylamine (CN): reverse of the imine formation with methylamine | -0.7 | -2.0
CC(O)c1cccc(C2CC2)c1 ⇌ CC(=O)c1cccc(C2CC2)c1 + hydrogen ([H][H]): reverse of the hydrogenation of the C=O bond | 11.8 | 3.1
CC(=O)c1cc(C2CC2)cc([N+](=O)[O-])c1 + water (O) ⇌ CC(=O)c1cccc(C2CC2)c1 + nitric acid (O[N+](=O)[O-]): reverse of the nitration of the aromatic ring with nitric acid | 30.4 | 29.0
CCCc1cccc(C(C)=O)c1 ⇌ CC(=O)c1cccc(C2CC2)c1 + hydrogen ([H][H]): reverse of the opening of the three-membered ring with hydrogen | 35.5 | 28.0
CC(=O)c1cccc(C2CC2)c1Cl + hydrogen chloride (Cl) ⇌ CC(=O)c1cccc(C2CC2)c1 + chlorine (ClCl): reverse of the chlorination of the aromatic ring | 24.2 | 23.6
CC(=O)c1cccc(C(C)C)c1 ⇌ CC(=O)c1cccc(C2CC2)c1 + hydrogen ([H][H]): reverse of the opening of the three-membered ring with hydrogen | 36.4 | 28.5
CC(=O)c1cccc(C2CC2Cl)c1 + hydrogen chloride (Cl) ⇌ CC(=O)c1cccc(C2CC2)c1 + chlorine (ClCl): reverse of the chlorination of a saturated carbon | 28.1 | 27.5